Enthalpies of homolysis of CCOC1CCC(N)CC1 (computed, gas phase, 298.15 K, machine-learned potential, ±2 kJ/mol)

{"bond": "C-H", "radicals_formed": "[CH2]COC1CCC(N)CC1 + [H]", "enthalpy_of_homolysis_kj_per_mol": 429}
{"bond": "N-H", "radicals_formed": "CCOC1CCC([NH])CC1 + [H]", "enthalpy_of_homolysis_kj_per_mol": 421}
{"bond": "C-H", "radicals_formed": "CCOC1C[CH]C(N)CC1 + [H]", "enthalpy_of_homolysis_kj_per_mol": 418}
{"bond": "C-H", "radicals_formed": "CCOC1[CH]CC(N)CC1 + [H]", "enthalpy_of_homolysis_kj_per_mol": 416}
{"bond": "C-H", "radicals_formed": "CCO[C]1CCC(N)CC1 + [H]", "enthalpy_of_homolysis_kj_per_mol": 398}
{"bond": "C-H", "radicals_formed": "C[CH]OC1CCC(N)CC1 + [H]", "enthalpy_of_homolysis_kj_per_mol": 393}
{"bond": "C-H", "radicals_formed": "CCOC1CC[C](N)CC1 + [H]", "enthalpy_of_homolysis_kj_per_mol": 382}
{"bond": "C-O", "radicals_formed": "CC[O] + NC1CC[CH]CC1", "enthalpy_of_homolysis_kj_per_mol": 363}
{"bond": "C-N", "radicals_formed": "CCOC1CC[CH]CC1 + [NH2]", "enthalpy_of_homolysis_kj_per_mol": 363}
{"bond": "C-C", "radicals_formed": "[CH3] + [CH2]OC1CCC(N)CC1", "enthalpy_of_homolysis_kj_per_mol": 362}
{"bond": "C-O", "radicals_formed": "[CH2]C + NC1CCC([O])CC1", "enthalpy_of_homolysis_kj_per_mol": 358}